Calculated reaction enthalpies from bond strengths (gas phase, 298.15 K, bond dissociation enthalpies in kcal/mol, ±0.5 kcal/mol)

CC(C)(C)CC(C)(C)CN + chloromethane (CCl) → CC(C)(C)CC(C)(C)C + NCCl: ΔH -6.0 kcal/mol
  broken: C-C in CC(C)(C)CC(C)(C)CN 73.8, C-Cl in chloromethane (CCl) 83.6
  formed: C-C in CC(C)(C)CC(C)(C)C 81.5, C-Cl in NCCl 81.9

CC(C)(C)CC(C)(C)Cl + bromine (BrBr) → CC(C)(C)CC(C)(Cl)Br + bromomethane (CBr): ΔH -1.8 kcal/mol
  broken: C-C in CC(C)(C)CC(C)(C)Cl 82.5, Br-Br in bromine (BrBr) 46.0
  formed: C-Br in CC(C)(C)CC(C)(Cl)Br 60.1, C-Br in bromomethane (CBr) 70.2

CC(C)(C)CC(C)(C)F + chlorine (ClCl) → CC(C)(F)CC(C)(C)Cl + chloromethane (CCl): ΔH -24.9 kcal/mol
  broken: C-C in CC(C)(C)CC(C)(C)F 83.1, Cl-Cl in chlorine (ClCl) 57.8
  formed: C-Cl in CC(C)(F)CC(C)(C)Cl 82.2, C-Cl in chloromethane (CCl) 83.6